Conformers of CN(c1c(CO)cccc1S(C)(=O)=O)[C@H](CN)CO (calculated, gas phase, atoms numbered as in the SMILES, hydrogens last, ±0.004 eV)

conformer: shape | relative energy (eV)
- 1: C1-N2-C3-C4 -75°; C3-C4-C5-O6 -85°; C4-C5-O6-H25 -55°; C9-C10-S11-C12 133°; C1-N2-C15-C16 -53°; hydrogen bond N17-H···O19 2.18 Å; hydrogen bond O19-H···O13 1.80 Å | 0.000
- 2: C1-N2-C3-C4 -92°; C3-C4-C5-O6 -83°; C4-C5-O6-H25 81°; C9-C10-S11-C12 -81°; C1-N2-C15-C16 149°; hydrogen bond O6-H···N17 1.85 Å; hydrogen bond O19-H···O14 2.01 Å | 0.158
- 3: C1-N2-C3-C4 -96°; C3-C4-C5-O6 179°; C4-C5-O6-H25 -180°; C9-C10-S11-C12 -91°; C1-N2-C15-C16 176° | 0.181
- 4: C1-N2-C3-C4 -83°; C3-C4-C5-O6 -104°; C4-C5-O6-H25 48°; C9-C10-S11-C12 -114°; C1-N2-C15-C16 -54°; hydrogen bond O19-H···N17 2.10 Å | 0.201
- 5: C1-N2-C3-C4 -59°; C3-C4-C5-O6 -120°; C4-C5-O6-H25 67°; C9-C10-S11-C12 120°; C1-N2-C15-C16 -81°; hydrogen bond O6-H···O19 1.99 Å | 0.232